Computed forces (±0.9 kJ/mol/Å), one bond to hydrogen stretched or pressed. Atoms in the order of the SMILES, hydrogens last

molecule	bond	relaxed length (Å)	length (Å)	force on H, away from its neighbour (kJ/mol/Å)	energy above the relaxed shape (kJ/mol)
CC(=O)CO[SiH2][Si](C)(C)C	Si6–H16	1.484	1.930	-289.8	89.7
C[Si](C)(C)[C@@](O)(C#N)C[N+](=O)[O-]	C4–H19	1.089	1.002	366.0	14.9